**Conformers (calculated, isolated molecules, atoms numbered as in the SMILES, hydrogens last, machine-learned potential, ±0.1 kcal/mol)**

C=CC(=O)CCC(=O)[S@](C)=O

conformer: shape | relative energy (kcal/mol)
1: C1-C2-C3-O4 -179°; C2-C3-C5-C6 179°; C3-C5-C6-C7 65°; C5-C6-C7-O8 26°; C6-C7-S9-C10 113° | 0.00
2: C1-C2-C3-O4 -1°; C2-C3-C5-C6 180°; C3-C5-C6-C7 65°; C5-C6-C7-O8 26°; C6-C7-S9-C10 113° | 0.30
3: C1-C2-C3-O4 -179°; C2-C3-C5-C6 178°; C3-C5-C6-C7 -67°; C5-C6-C7-O8 -17°; C6-C7-S9-C10 128° | 1.68
4: C1-C2-C3-O4 1°; C2-C3-C5-C6 179°; C3-C5-C6-C7 -66°; C5-C6-C7-O8 -20°; C6-C7-S9-C10 127° | 1.97
5: C1-C2-C3-O4 178°; C2-C3-C5-C6 -180°; C3-C5-C6-C7 179°; C5-C6-C7-O8 -105°; C6-C7-S9-C10 117° | 2.83

CC(=O)[C@H]1CCC[C@H](C(=O)O)[C@H]1Cc1ccnnc1Br

1: C1-C2-C4-C5 68°; C7-C8-C9-O10 -98°; C8-C9-O11-H32 -177°; C8-C12-C13-C14 -155°; C12-C13-C14-C15 75°; C2 on C4 axial; C9 on C8 equatorial; C13 on C12 equatorial | 0.00
2: C1-C2-C4-C5 158°; C7-C8-C9-O10 -129°; C8-C9-O11-H32 178°; C8-C12-C13-C14 -141°; C12-C13-C14-C15 -110°; C2 on C4 equatorial; C9 on C8 axial; C13 on C12 axial | 0.69
3: C1-C2-C4-C5 159°; C7-C8-C9-O10 15°; C8-C9-O11-H32 -176°; C8-C12-C13-C14 -144°; C12-C13-C14-C15 -110°; C2 on C4 equatorial; C9 on C8 axial; C13 on C12 axial | 1.57
4: C1-C2-C4-C5 44°; C7-C8-C9-O10 0°; C8-C9-O11-H32 -179°; C8-C12-C13-C14 -80°; C12-C13-C14-C15 -72°; C2 on C4 equatorial; C9 on C8 axial; C13 on C12 axial | 1.74

CC(=O)[C@H]1CCC[C@H](C(=O)O)[C@@H]1Cc1ccnnc1Br

1: C1-C2-C4-C5 -58°; C7-C8-C9-O10 -123°; C8-C9-O11-H32 180°; C8-C12-C13-C14 44°; C12-C13-C14-C15 -105°; C2 on C4 equatorial; C9 on C8 axial; C13 on C12 equatorial | 0.00
2: C1-C2-C4-C5 87°; C7-C8-C9-O10 62°; C8-C9-O11-H32 -180°; C8-C12-C13-C14 75°; C12-C13-C14-C15 75°; C2 on C4 equatorial; C9 on C8 axial; C13 on C12 equatorial | 1.17
3: C1-C2-C4-C5 -51°; C7-C8-C9-O10 -83°; C8-C9-O11-H32 -178°; C8-C12-C13-C14 -57°; C12-C13-C14-C15 -78°; C2 on C4 equatorial; C9 on C8 axial; C13 on C12 equatorial | 2.10